Interaction energies (computed, gas phase, molecules kept rigid in the shapes that they have in contact, zero with the same shapes far apart, ±0.4 kJ/mol)

O=C[O-] and NN, O···H:

distance (Å): energy (kJ/mol)
1.61: -49
1.81: -76
2.01: -82
2.21: -79
2.41: -72
2.71: -61
3.01: -50
3.51: -38
4.01: -29
5.01: -18
6.01: -13
8.01: -7

O=C1CC[C@@H]1O and OC=O, O···H:

1.41: -13
1.61: -36
1.81: -41
2.01: -39
2.21: -33
2.51: -23
2.81: -16
3.31: -7
3.81: -3
4.81: 0
5.81: 0
7.81: 0

C[N+](C)(C)C and S, H···S:

2.54: -19
2.74: -23
2.94: -24
3.14: -23
3.34: -22
3.64: -19
3.94: -16
4.44: -12
4.94: -10
5.94: -6
6.94: -4
8.94: -2

CN(C)CO[SiH3] and C=C, Si···C:

3.43: -6
3.63: -10
3.83: -11
4.03: -10
4.23: -9
4.53: -7
4.83: -6
5.33: -3
5.83: -2
6.83: -1
7.83: 0
9.83: 0

C=C(C)[N+](=O)[O-] and NC=O, N···O:

2.52: -21
2.72: -32
2.92: -34
3.12: -33
3.32: -29
3.62: -24
3.92: -19
4.42: -12
4.92: -9
5.92: -4
6.92: -3
8.92: -1

O=CC(=O)F and CCO, C···O:

2.24: -15
2.44: -28
2.64: -31
2.84: -29
3.04: -26
3.34: -20
3.64: -15
4.14: -9
4.64: -6
5.64: -3
6.64: -1
8.64: 0